Reaction thermochemistry (computed, isolated molecules, 298.15 K, ±0.03 eV)

reaction: type | reaction enthalpy (eV) | Gibbs energy of reaction (eV)
Brc1ccnc(Br)c1 + chlorine, ClCl -> Clc1cnc(Br)cc1Br + hydrogen chloride, Cl: chlorination of the aromatic ring | -1.130 | -1.106
Brc1ccnc(Br)c1 + chlorine, ClCl -> Clc1cc(Br)cc(Br)n1 + hydrogen chloride, Cl: chlorination of the aromatic ring | -1.270 | -1.249
Brc1ccnc(C2CC2)c1 + chlorine, ClCl -> ClC1(c2cc(Br)ccn2)CC1 + hydrogen chloride, Cl: chlorination of a saturated carbon | -1.284 | -1.237
Brc1ccnc(C2CC2)c1 + hydrogen, [H][H] -> CC(C)c1cc(Br)ccn1: opening of the three-membered ring with hydrogen | -1.612 | -1.267
Brc1ccnc(Cc2ccccc2)c1 + nitric acid, O[N+](=O)[O-] -> O=[N+]([O-])c1cnc(Cc2ccccc2)cc1Br + water, O: nitration of the aromatic ring with nitric acid | -0.960 | -0.890
Brc1ccnc(Cc2ccccc2)c1 + nitric acid, O[N+](=O)[O-] -> O=[N+]([O-])c1ccccc1Cc1cc(Br)ccn1 + water, O: nitration of the aromatic ring with nitric acid | -1.245 | -1.158
C#Cc1cc(-c2ccccc2)ccn1 + chlorine, ClCl -> C#Cc1cc(-c2ccccc2)cc(Cl)n1 + hydrogen chloride, Cl: chlorination of the aromatic ring | -1.323 | -1.301
C#Cc1cc(C(=O)O)ccn1 + methylamine, CN -> C#Cc1cc(C(=O)NC)ccn1 + water, O: condensation of the acid with methylamine | -0.291 | -0.267
C#Cc1cc(C(=O)O)ccn1 + hydrogen, [H][H] -> C=Cc1cc(C(=O)O)ccn1: hydrogenation of the C#C bond to C=C | -1.931 | -1.543
C#Cc1cc(C(=O)OC)ccn1 + nitric acid, O[N+](=O)[O-] -> C#Cc1nccc(C(=O)OC)c1[N+](=O)[O-] + water, O: nitration of the aromatic ring with nitric acid | -0.858 | -0.797
C#Cc1cc(C(=O)OC)ccn1 + methane, C -> C#Cc1cc(C)ccn1 + methyl formate, COC=O: exchange of groups with methane | 0.321 | 0.199
C#Cc1cc(C(C)(C)C)ccn1 + chlorine, ClCl -> C#Cc1cc(C(C)(C)CCl)ccn1 + hydrogen chloride, Cl: chlorination of a saturated carbon | -1.214 | -1.185
C#Cc1cc(C(C)(C)C)ccn1 + chlorine, ClCl -> C#Cc1cc(C(C)(C)C)cc(Cl)n1 + hydrogen chloride, Cl: chlorination of the aromatic ring | -1.337 | -1.316
C#Cc1cc(C(C)=O)ccn1 + methane, C -> C#Cc1cc(C)ccn1 + acetaldehyde, CC=O: exchange of groups with methane | 0.341 | 0.216
C#Cc1cc(C(C)=O)ccn1 + chlorine, ClCl -> C#Cc1cc(C(C)=O)cc(Cl)n1 + hydrogen chloride, Cl: chlorination of the aromatic ring | -1.294 | -1.271
C#Cc1cc(C)ccn1 + chlorine, ClCl -> C#Cc1nccc(C)c1Cl + hydrogen chloride, Cl: chlorination of the aromatic ring | -1.229 | -1.178
C#Cc1cc(C)ccn1 + nitric acid, O[N+](=O)[O-] -> C#Cc1cc(C)cc([N+](=O)[O-])n1 + water, O: nitration of the aromatic ring with nitric acid | -1.228 | -1.171
C#Cc1cc(C=O)ccn1 + nitric acid, O[N+](=O)[O-] -> C#Cc1cc(C=O)c([N+](=O)[O-])cn1 + water, O: nitration of the aromatic ring with nitric acid | -0.980 | -0.922
C#Cc1cc(C=O)ccn1 + nitric acid, O[N+](=O)[O-] -> C#Cc1cc(C=O)cc([N+](=O)[O-])n1 + water, O: nitration of the aromatic ring with nitric acid | -1.151 | -1.095
C#Cc1cc(CC)ccn1 + hydrogen, [H][H] -> C=Cc1cc(CC)ccn1: hydrogenation of the C#C bond to C=C | -1.906 | -1.519
C#Cc1cc(CC)ccn1 + nitric acid, O[N+](=O)[O-] -> C#Cc1cc(CC)cc([N+](=O)[O-])n1 + water, O: nitration of the aromatic ring with nitric acid | -1.233 | -1.174
C#Cc1cc(CN)ccn1 + methane, C -> C#Cc1cc(C)ccn1 + methylamine, CN: exchange of groups with methane | 0.166 | 0.060
C#Cc1cc(CN)ccn1 + chlorine, ClCl -> C#Cc1cc(C(N)Cl)ccn1 + hydrogen chloride, Cl: chlorination of a saturated carbon | -1.438 | -1.391